Bonds broken and formed (computed, isolated molecules, 298.15 K, bond dissociation enthalpies in kcal/mol, ±0.5 kcal/mol)

C=CCc1cccc(C)c1 + Cl -> C=CCl + Cc1cccc(C)c1; broken C-C in C=CCc1cccc(C)c1 88.3, Cl-H in Cl 103.0; formed C-Cl in C=CCl 94.6, C-H in Cc1cccc(C)c1 89.5; ΔH 191.3 - 184.1 = 7.2 kcal/mol

C#Cc1ccnc(C=C)n1 + ClCl -> C=CCl + C#Cc1ccnc(Cl)n1; broken C-C in C#Cc1ccnc(C=C)n1 115.1, Cl-Cl in ClCl 57.8; formed C-Cl in C=CCl 94.6, C-Cl in C#Cc1ccnc(Cl)n1 93.2; ΔH 172.9 - 187.8 = -14.9 kcal/mol